Computed conformers (isolated molecules, atoms numbered as in the SMILES, hydrogens last, ±0.1 kcal/mol):

CC#C[C@H]1CCC=C[C@H]1CCl:

conformer: shape; energy above the lowest (kcal/mol)
1: C8-C9-C10-Cl11 -174°; 0.00
2: C8-C9-C10-Cl11 -67°; 0.44
3: C8-C9-C10-Cl11 -62°; 1.03
4: C8-C9-C10-Cl11 60°; 2.12
5: C8-C9-C10-Cl11 -145°; 3.05

CC#C[C@H]1CCC=C[C@@H]1CCl:

1: C8-C9-C10-Cl11 -61°; 0.00
2: C8-C9-C10-Cl11 167°; 3.22

CC#C[C@H]1CCC=C[C@H]1NC(C)=O:

conformer: shape | energy above the lowest (kcal/mol)
1: C8-C9-N10-C11 -149°; C9-N10-C11-C12 -174° | 0.00
2: C8-C9-N10-C11 -135°; C9-N10-C11-C12 -173° | 1.22
3: C8-C9-N10-C11 -135°; C9-N10-C11-C12 -174° | 1.27
4: C8-C9-N10-C11 -143°; C9-N10-C11-C12 14° | 2.67
5: C8-C9-N10-C11 -86°; C9-N10-C11-C12 -11° | 3.07

CC#C[C@H]1CCC=C[C@H]1[Si](C)(C)C:

conformer: shape; energy above the lowest (kcal/mol)
1: C8-C9-Si10-C11 -72°; 0.00
2: C8-C9-Si10-C11 86°; 0.17

CC#C[C@H]1CCC=C[C@@H]1[Si](C)(C)C:

1: C8-C9-Si10-C11 -60°; 0.00
2: C8-C9-Si10-C11 171°; 0.47

CC#C[C@H]1CCC=C[C@H]1c1ccc(OC)cc1:

conformer: shape | energy above the lowest (kcal/mol)
1: C8-C9-C10-C11 35°; C12-C13-O14-C15 2° | 0.00
2: C8-C9-C10-C11 36°; C12-C13-O14-C15 -179° | 0.14
3: C8-C9-C10-C11 38°; C12-C13-O14-C15 -179° | 0.32
4: C8-C9-C10-C11 -147°; C12-C13-O14-C15 179° | 0.40